# Calculated geometry and vibrations (isolated molecules, Å, at the energy minimum)

## O=C(O)/C=C/C=C/C=C/CC(=O)O, C9H10O4

Harmonic vibrations (cm^-1): 26, 30, 41, 64, 73, 129, 151, 178, 217, 249, 285, 314, 381, 416, 457, 519, 547, 583, 601, 638, 659, 667, 737, 802, 863, 896, 904, 952, 956, 959, 998, 1037, 1102, 1137, 1150, 1165, 1190, 1214, 1242, 1281, 1302, 1313, 1325, 1332, 1355, 1398, 1425, 1457, 1643, 1680, 1704, 1793, 1822, 3033, 3105, 3142, 3150, 3155, 3167, 3172, 3201, 3770, 3777
Zero-point energy: 4.838 eV
Entropy at 298.15 K (vibrations below 60 cm^-1 counted as 60): 494.3 J/(mol K)
Rotational constants (GHz): 3.881, 0.163, 0.159

23
O=C(O)/C=C/C=C/C=C/CC(=O)O
H -0.769 -6.364 0.253
C -0.882 -3.423 -0.954
C 0.602 2.538 0.297
C 0.255 0.176 -0.243
C 0.150 3.738 0.698
H 1.318 0.081 -0.441
H -0.890 3.911 0.936
H -0.923 -3.712 -2.008
C -0.325 -4.614 -0.217
O 0.764 -4.686 0.286
C 1.078 4.871 0.830
O 0.442 5.984 1.260
C -0.556 -1.010 -0.404
C -0.232 1.374 0.141
C -0.053 -2.197 -0.770
H 1.012 -2.298 -0.945
H -1.620 -0.913 -0.212
H 1.117 6.670 1.319
H -1.913 -3.265 -0.639
O -1.205 -5.635 -0.207
H 1.660 2.441 0.080
O 2.261 4.853 0.595
H -1.292 1.479 0.346

## O=C(O)/C=C/C=C/C=C\CC(=O)O, C9H10O4

Harmonic vibrations (cm^-1): 12, 32, 39, 52, 83, 118, 135, 189, 226, 236, 278, 354, 400, 442, 474, 520, 551, 598, 602, 645, 657, 686, 728, 757, 859, 901, 907, 950, 955, 968, 1002, 1024, 1034, 1135, 1142, 1163, 1196, 1224, 1236, 1272, 1296, 1307, 1322, 1338, 1389, 1405, 1451, 1459, 1633, 1677, 1693, 1793, 1823, 3032, 3111, 3152, 3158, 3165, 3168, 3195, 3201, 3772, 3776
Zero-point energy: 4.842 eV
Entropy at 298.15 K (vibrations below 60 cm^-1 counted as 60): 494.4 J/(mol K)
Rotational constants (GHz): 2.482, 0.186, 0.175

23
O=C(O)/C=C/C=C/C=C\CC(=O)O
H -3.455 0.261 0.599
C -0.001 0.451 -0.079
O 3.972 -2.146 1.947
C -0.897 1.399 -0.704
H 1.790 -1.202 1.060
C 3.530 -0.074 0.843
H 6.118 -1.425 2.024
C 4.358 -1.092 1.507
H -0.408 -0.476 0.308
O 5.652 -0.708 1.577
O -4.775 -1.388 -0.972
C -4.186 -0.221 -1.302
O -4.578 0.475 -2.200
H 4.019 0.825 0.498
H -2.787 2.034 -1.339
H -5.517 -1.499 -1.579
C -2.224 1.250 -0.852
H 1.754 1.593 -0.317
C -3.024 0.075 -0.390
C 2.211 -0.275 0.686
H -2.433 -0.833 -0.292
C 1.324 0.670 0.055
H -0.443 2.308 -1.080

## O=C(O)/C=C/C=C\C=C/CC(=O)O, C9H10O4

Harmonic vibrations (cm^-1): 14, 25, 43, 47, 67, 125, 151, 181, 194, 222, 336, 355, 418, 456, 480, 521, 550, 603, 635, 652, 656, 712, 723, 763, 823, 888, 907, 953, 959, 980, 984, 1008, 1023, 1082, 1142, 1161, 1188, 1228, 1248, 1269, 1289, 1301, 1326, 1385, 1393, 1421, 1452, 1484, 1617, 1678, 1687, 1794, 1824, 3031, 3112, 3160, 3177, 3182, 3191, 3200, 3202, 3771, 3776
Zero-point energy: 4.849 eV
Entropy at 298.15 K (vibrations below 60 cm^-1 counted as 60): 493.5 J/(mol K)
Rotational constants (GHz): 3.115, 0.190, 0.181

23
O=C(O)/C=C/C=C\C=C/CC(=O)O
C 0.237 0.880 0.033
H 1.192 2.739 -0.029
H -2.111 -3.405 -1.115
O 3.106 3.441 1.425
H 1.331 1.080 2.548
C -1.793 -2.577 -1.733
C -0.874 -1.349 0.180
C -0.241 -0.292 0.739
H 0.058 0.933 -1.032
C -1.174 -1.499 -1.224
H -0.086 -0.323 1.810
O -2.677 -3.814 -3.504
C -2.056 -2.659 -3.178
H 3.724 3.259 3.603
C 0.883 1.913 0.597
H -0.890 -0.720 -1.920
C 1.234 2.041 2.046
O 2.920 2.727 3.540
H 0.457 2.589 2.589
H -1.182 -2.161 0.828
H -2.804 -3.788 -4.460
C 2.512 2.810 2.257
O -1.768 -1.825 -4.000

## O=C(O)/C=C/C=C/C=C\CO, C8H10O3

Harmonic vibrations (cm^-1): 33, 45, 68, 80, 121, 170, 226, 239, 248, 311, 337, 376, 426, 514, 554, 601, 618, 670, 735, 779, 861, 902, 942, 954, 965, 1007, 1025, 1035, 1065, 1135, 1145, 1191, 1213, 1238, 1272, 1303, 1322, 1330, 1365, 1390, 1412, 1456, 1517, 1630, 1677, 1688, 1794, 3050, 3099, 3149, 3152, 3166, 3172, 3176, 3201, 3779, 3837
Zero-point energy: 4.573 eV
Entropy at 298.15 K (vibrations below 60 cm^-1 counted as 60): 457.2 J/(mol K)
Rotational constants (GHz): 3.684, 0.280, 0.265

21
O=C(O)/C=C/C=C/C=C\CO
C 0.508 -2.095 2.334
H -1.464 3.517 -4.719
C -0.780 -0.144 -0.549
C -0.861 2.485 -3.288
O -1.813 2.783 -4.199
H -1.737 -0.639 -0.675
H 0.499 1.432 -1.329
H 2.588 -2.408 2.665
O 0.184 3.084 -3.224
H 0.126 -2.898 2.953
C -0.458 0.936 -1.448
H -2.243 0.926 -2.602
C 0.056 -0.551 0.428
H 1.008 -0.045 0.532
O 1.889 -1.159 4.070
H -1.242 -2.084 1.198
C -1.274 1.369 -2.423
H 2.207 -0.805 2.047
H 1.215 -0.484 4.171
C -0.270 -1.626 1.342
C 1.863 -1.596 2.716

## O=C(O)/C=C/C=C/C=C\Cc1ccccc1, C14H14O2

Harmonic vibrations (cm^-1): 10, 12, 36, 55, 64, 119, 127, 151, 216, 239, 248, 303, 334, 361, 409, 419, 453, 501, 544, 579, 601, 622, 629, 668, 710, 733, 761, 764, 845, 857, 861, 901, 922, 933, 954, 962, 987, 999, 1004, 1007, 1019, 1035, 1050, 1096, 1132, 1136, 1172, 1184, 1199, 1210, 1226, 1237, 1276, 1303, 1316, 1322, 1334, 1339, 1363, 1390, 1448, 1485, 1491, 1532, 1629, 1634, 1653, 1674, 1688, 1793, 3045, 3104, 3146, 3151, 3163, 3166, 3168, 3170, 3170, 3186, 3195, 3201, 3208, 3777
Zero-point energy: 6.640 eV
Entropy at 298.15 K (vibrations below 60 cm^-1 counted as 60): 524.8 J/(mol K)
Rotational constants (GHz): 1.383, 0.140, 0.132

30
O=C(O)/C=C/C=C/C=C\Cc1ccccc1
H 5.375 -2.693 -0.857
C -1.107 1.001 0.248
C -3.359 0.895 -0.708
H 3.868 -0.687 2.614
C -4.405 1.456 -1.339
C 1.186 1.173 1.203
C 2.277 -1.449 -0.271
C 3.713 -1.075 1.615
H 5.725 -1.795 1.423
O -6.557 1.399 -2.239
C 0.125 1.691 0.561
H -2.053 2.628 -0.700
H -4.398 2.488 -1.659
H 1.312 -1.343 -0.749
H -3.444 -0.146 -0.416
H 2.050 1.812 1.351
C 1.334 -0.227 1.720
C 2.463 -0.943 1.016
C 4.565 -2.205 -0.335
O -5.781 -0.497 -1.328
H -1.214 -0.037 0.541
H -7.306 0.806 -2.377
C -5.613 0.664 -1.611
H 0.183 2.724 0.236
H 3.158 -2.472 -1.936
C -2.136 1.590 -0.397
H 0.409 -0.788 1.600
H 1.550 -0.191 2.790
C 4.760 -1.700 0.945
C 3.318 -2.080 -0.941

## O=C(O)/C=C/C=C\C=C/Cc1ccccc1, C14H14O2

Harmonic vibrations (cm^-1): 8, 13, 27, 44, 66, 112, 151, 160, 184, 201, 263, 334, 358, 358, 409, 434, 468, 497, 544, 591, 609, 628, 651, 689, 709, 728, 761, 767, 822, 848, 858, 887, 924, 932, 957, 971, 976, 987, 1005, 1006, 1019, 1023, 1050, 1069, 1101, 1138, 1171, 1178, 1199, 1211, 1227, 1250, 1271, 1292, 1315, 1329, 1335, 1363, 1384, 1404, 1480, 1486, 1492, 1532, 1614, 1634, 1653, 1676, 1682, 1792, 3046, 3103, 3153, 3160, 3168, 3171, 3179, 3184, 3186, 3194, 3196, 3201, 3208, 3779
Zero-point energy: 6.648 eV
Entropy at 298.15 K (vibrations below 60 cm^-1 counted as 60): 522.9 J/(mol K)
Rotational constants (GHz): 1.664, 0.137, 0.135

30
O=C(O)/C=C/C=C\C=C/Cc1ccccc1
C -4.108 3.089 0.013
H -4.643 3.993 0.264
C 1.798 -1.748 1.067
H 4.188 -2.466 2.173
C -2.725 0.742 -0.633
H -0.451 0.448 -2.259
O 6.552 -2.046 1.528
H -3.867 0.769 -2.446
H -1.738 1.005 1.254
C 3.139 -1.448 0.627
H 1.520 -0.201 -1.180
H 3.290 -0.858 -0.268
C -4.356 2.441 -1.191
H -5.084 2.842 -1.882
C -0.545 -0.178 -1.378
C 0.587 -0.545 -0.752
H -2.970 3.063 1.834
C 0.662 -1.352 0.448
C -3.167 2.565 0.895
H 1.709 -2.346 1.965
H -0.273 -1.665 0.895
H -1.972 -1.198 -0.140
C 4.239 -1.871 1.272
C -3.668 1.274 -1.509
O 5.806 -0.882 -0.238
C -2.479 1.403 0.571
C -1.953 -0.508 -0.982
H 7.384 -1.781 1.116
H -2.447 -1.009 -1.816
C 5.573 -1.532 0.752